**Calculated heats of reaction (gas phase, 298.15 K, machine-learned potential, ±3 kJ/mol)**

{"reaction": "C=CC=C(C=O)C(=O)O + hydrogen bromide, Br -> O=CC(=CCCBr)C(=O)O", "type": "addition of hydrogen bromide to the C=C bond", "delta_h_kj_per_mol": -48}
{"reaction": "C=CC=C(C=O)C(=O)O + ethylene, C=C -> O=CC1(C(=O)O)C=CCCC1", "type": "Diels-Alder reaction with ethylene", "delta_h_kj_per_mol": -142}